Calculated proton affinities of CC(=O)COC(=O)NC[N+](=O)[O-] (isolated molecules, 298.15 K, from a machine-learned potential, ±2 kJ/mol)

ion formed,atom,proton affinity (kJ/mol)
CC(=O)COC(=[OH+])NC[N+](=O)[O-],O,853